**Conformers (computed, isolated molecules, atoms numbered as in the SMILES, hydrogens last, machine-learned potential, ±0.4 kJ/mol)**

**NCCC(=S)OCC1CC1**

conformer	shape	ΔE (kJ/mol)
1	H11-N1-C2-C3 66°; N1-C2-C3-C4 -58°; C2-C3-C4-S5 -63°; C3-C4-O6-C7 -179°; C4-O6-C7-C8 -180°	0.00
2	H11-N1-C2-C3 -53°; N1-C2-C3-C4 69°; C2-C3-C4-S5 96°; C3-C4-O6-C7 177°; C4-O6-C7-C8 -172°	1.06
3	H11-N1-C2-C3 59°; N1-C2-C3-C4 -180°; C2-C3-C4-S5 -96°; C3-C4-O6-C7 -177°; C4-O6-C7-C8 178°	1.27
4	H11-N1-C2-C3 60°; N1-C2-C3-C4 178°; C2-C3-C4-S5 99°; C3-C4-O6-C7 177°; C4-O6-C7-C8 -180°	1.55
5	H11-N1-C2-C3 -68°; N1-C2-C3-C4 -59°; C2-C3-C4-S5 -71°; C3-C4-O6-C7 -176°; C4-O6-C7-C8 179°	1.67

**NCCC(=S)OCCO**

conformer	shape	ΔE (kJ/mol)
1	H10-N1-C2-C3 146°; N1-C2-C3-C4 48°; C2-C3-C4-S5 70°; C3-C4-O6-C7 164°; C4-O6-C7-C8 -79°; hydrogen bond O9-H···N1 2.14 Å	0.00
2	H10-N1-C2-C3 -156°; N1-C2-C3-C4 -51°; C2-C3-C4-S5 -76°; C3-C4-O6-C7 -164°; C4-O6-C7-C8 141°; hydrogen bond O9-H···N1 2.20 Å	0.39
3	H10-N1-C2-C3 61°; N1-C2-C3-C4 -180°; C2-C3-C4-S5 96°; C3-C4-O6-C7 176°; C4-O6-C7-C8 -179°	8.95
4	H10-N1-C2-C3 56°; N1-C2-C3-C4 -68°; C2-C3-C4-S5 94°; C3-C4-O6-C7 176°; C4-O6-C7-C8 89°	10.21
5	H10-N1-C2-C3 64°; N1-C2-C3-C4 -70°; C2-C3-C4-S5 -90°; C3-C4-O6-C7 -171°; C4-O6-C7-C8 80°	11.32

**NCCC(=S)OCF**

conformer	shape	ΔE (kJ/mol)
1	H9-N1-C2-C3 60°; N1-C2-C3-C4 -66°; C2-C3-C4-S5 97°; C3-C4-O6-C7 173°; C4-O6-C7-F8 -81°	0.00
2	H9-N1-C2-C3 177°; N1-C2-C3-C4 66°; C2-C3-C4-S5 79°; C3-C4-O6-C7 174°; C4-O6-C7-F8 -80°	2.56
3	H9-N1-C2-C3 63°; N1-C2-C3-C4 -68°; C2-C3-C4-S5 106°; C3-C4-O6-C7 174°; C4-O6-C7-F8 -82°	2.70
4	H9-N1-C2-C3 69°; N1-C2-C3-C4 179°; C2-C3-C4-S5 100°; C3-C4-O6-C7 175°; C4-O6-C7-F8 -82°	3.49
5	H9-N1-C2-C3 171°; N1-C2-C3-C4 179°; C2-C3-C4-S5 101°; C3-C4-O6-C7 177°; C4-O6-C7-F8 -179°	5.31

**NCCC(=S)OCOc1ccccc1**

conformer	shape	ΔE (kJ/mol)
1	H15-N1-C2-C3 -61°; N1-C2-C3-C4 -54°; C2-C3-C4-S5 125°; C3-C4-O6-C7 174°; C4-O6-C7-O8 -174°	0.00
2	H15-N1-C2-C3 67°; N1-C2-C3-C4 -70°; C2-C3-C4-S5 -88°; C3-C4-O6-C7 -175°; C4-O6-C7-O8 77°	5.38
3	H15-N1-C2-C3 59°; N1-C2-C3-C4 -180°; C2-C3-C4-S5 98°; C3-C4-O6-C7 176°; C4-O6-C7-O8 -179°	6.87
4	H15-N1-C2-C3 -69°; N1-C2-C3-C4 -178°; C2-C3-C4-S5 -101°; C3-C4-O6-C7 -171°; C4-O6-C7-O8 78°	8.56
5	H15-N1-C2-C3 -171°; N1-C2-C3-C4 -178°; C2-C3-C4-S5 -100°; C3-C4-O6-C7 -170°; C4-O6-C7-O8 77°	9.91